Acidities, calculated (gas phase, 298.15 K, from a machine-learned potential, ±2 kJ/mol)

**COCNS(=O)(=O)CC(C)=O**

{"ion_formed": "COC[N-]S(=O)(=O)CC(C)=O", "atom": "N", "deprotonation_enthalpy_kj_per_mol": 1408}
{"ion_formed": "COCNS(=O)(=O)[CH-]C(C)=O", "atom": "C", "deprotonation_enthalpy_kj_per_mol": 1423}
{"ion_formed": "[CH2-]C(=O)CS(=O)(=O)NCOC", "atom": "C", "deprotonation_enthalpy_kj_per_mol": 1451}

**NC(=O)c1cscc1C=O**

{"ion_formed": "[NH-]C(=O)c1cscc1C=O", "atom": "N", "deprotonation_enthalpy_kj_per_mol": 1460}

**CC(=O)OCCc1cccc(C(N)=O)c1**

{"ion_formed": "CC(=O)OCCc1cccc(C([NH-])=O)c1", "atom": "N", "deprotonation_enthalpy_kj_per_mol": 1481}
{"ion_formed": "[CH2-]C(=O)OCCc1cccc(C(N)=O)c1", "atom": "C", "deprotonation_enthalpy_kj_per_mol": 1493}

**C=COCS(C)=O**

{"ion_formed": "C=COCS([CH2-])=O", "atom": "C", "deprotonation_enthalpy_kj_per_mol": 1537}
{"ion_formed": "C=CO[CH-]S(C)=O", "atom": "C", "deprotonation_enthalpy_kj_per_mol": 1550}

**NCCN=CCCc1ccccc1**

{"ion_formed": "[NH-]CCN=CCCc1ccccc1", "atom": "N", "deprotonation_enthalpy_kj_per_mol": 1618}